Bond strengths (calculated, gas phase, 298.15 K, ±1.9 kJ/mol)

C#CC(N)(C#N)CC

{"bond": "C-C", "radicals_formed": "C#C[C](N)C#N + ethyl radical ([CH2]C)", "bond_dissociation_enthalpy_kj_per_mol": 274.1}
{"bond": "C-N", "radicals_formed": "C#C[C](C#N)CC + amino radical ([NH2])", "bond_dissociation_enthalpy_kj_per_mol": 284.4}
{"bond": "C-C", "radicals_formed": "C#CC([CH2])(N)C#N + methyl radical ([CH3])", "bond_dissociation_enthalpy_kj_per_mol": 390.6}
{"bond": "C-C", "radicals_formed": "C#C[C](N)CC + [C]#N", "bond_dissociation_enthalpy_kj_per_mol": 407.2}
{"bond": "C-H", "radicals_formed": "C#CC(N)(C#N)[CH]C + hydrogen atom ([H])", "bond_dissociation_enthalpy_kj_per_mol": 422.4}
{"bond": "C-H", "radicals_formed": "C#CC(N)(C#N)C[CH2] + hydrogen atom ([H])", "bond_dissociation_enthalpy_kj_per_mol": 425.7}
{"bond": "N-H", "radicals_formed": "C#CC([NH])(C#N)CC + hydrogen atom ([H])", "bond_dissociation_enthalpy_kj_per_mol": 433.9}
{"bond": "C-C", "radicals_formed": "[C]#C + CC[C](N)C#N", "bond_dissociation_enthalpy_kj_per_mol": 433.9}
{"bond": "C-H", "radicals_formed": "[C]#CC(N)(C#N)CC + hydrogen atom ([H])", "bond_dissociation_enthalpy_kj_per_mol": 560.6}

C#CC(N)(C#N)Cc1ccncc1

{"bond": "C-C", "radicals_formed": "C#C[C](N)C#N + [CH2]c1ccncc1", "bond_dissociation_enthalpy_kj_per_mol": 227.6}
{"bond": "C-N", "radicals_formed": "C#C[C](C#N)Cc1ccncc1 + amino radical ([NH2])", "bond_dissociation_enthalpy_kj_per_mol": 287.8}
{"bond": "C-H", "radicals_formed": "C#CC(N)(C#N)[CH]c1ccncc1 + hydrogen atom ([H])", "bond_dissociation_enthalpy_kj_per_mol": 391.1}
{"bond": "C-C", "radicals_formed": "C#C[C](N)Cc1ccncc1 + [C]#N", "bond_dissociation_enthalpy_kj_per_mol": 402.7}
{"bond": "C-C", "radicals_formed": "[C]#C + N#C[C](N)Cc1ccncc1", "bond_dissociation_enthalpy_kj_per_mol": 432.7}
{"bond": "N-H", "radicals_formed": "C#CC([NH])(C#N)Cc1ccncc1 + hydrogen atom ([H])", "bond_dissociation_enthalpy_kj_per_mol": 437.5}
{"bond": "C-C", "radicals_formed": "C#CC([CH2])(N)C#N + [c]1ccncc1", "bond_dissociation_enthalpy_kj_per_mol": 442.6}
{"bond": "C-H", "radicals_formed": "C#CC(N)(C#N)Cc1c[c]ncc1 + hydrogen atom ([H])", "bond_dissociation_enthalpy_kj_per_mol": 450.9}
{"bond": "C-H", "radicals_formed": "C#CC(N)(C#N)Cc1[c]cncc1 + hydrogen atom ([H])", "bond_dissociation_enthalpy_kj_per_mol": 476.4}
{"bond": "C-H", "radicals_formed": "[C]#CC(N)(C#N)Cc1ccncc1 + hydrogen atom ([H])", "bond_dissociation_enthalpy_kj_per_mol": 561.1}

C#CCC(C)(N)C#N

{"bond": "C-C", "radicals_formed": "C#C[CH2] + C[C](N)C#N", "bond_dissociation_enthalpy_kj_per_mol": 263.5}
{"bond": "C-C", "radicals_formed": "C#CC[C](N)C#N + methyl radical ([CH3])", "bond_dissociation_enthalpy_kj_per_mol": 314.9}
{"bond": "C-N", "radicals_formed": "C#CC[C](C)C#N + amino radical ([NH2])", "bond_dissociation_enthalpy_kj_per_mol": 331.4}
{"bond": "C-H", "radicals_formed": "C#C[CH]C(C)(N)C#N + hydrogen atom ([H])", "bond_dissociation_enthalpy_kj_per_mol": 383.2}
{"bond": "C-H", "radicals_formed": "C#CCC([CH2])(N)C#N + hydrogen atom ([H])", "bond_dissociation_enthalpy_kj_per_mol": 434.1}
{"bond": "N-H", "radicals_formed": "C#CCC(C)([NH])C#N + hydrogen atom ([H])", "bond_dissociation_enthalpy_kj_per_mol": 434.3}
{"bond": "C-C", "radicals_formed": "C#CC[C](C)N + [C]#N", "bond_dissociation_enthalpy_kj_per_mol": 465.4}
{"bond": "C-C", "radicals_formed": "[C]#C + [CH2]C(C)(N)C#N", "bond_dissociation_enthalpy_kj_per_mol": 529.8}
{"bond": "C-H", "radicals_formed": "[C]#CCC(C)(N)C#N + hydrogen atom ([H])", "bond_dissociation_enthalpy_kj_per_mol": 559.3}